**Computed isomers (isolated molecules, 298.15 K)**

C10H18O (±0.009 eV)

isomer	enthalpy above the lowest of these (eV)
C1CC[C@@H]2COCCC[C@@H]2C1	0.087
C1CC[C@@H]2COCCC[C@H]2C1	0.000

C6H6F4O2 (±0.01 eV)

isomer	enthalpy above the lowest of these (eV)
O=C(/C=C\CF)OCC(F)(F)F	0.039
O=C(/C=C/CF)OCC(F)(F)F	0.000

C13H12N2OS (±0.03 eV)

isomer	enthalpy above the lowest of these (eV)
c1cc(CCCc2cocn2)c2nscc2c1	0.972
CC(=O)Nc1ccccc1Sc1cccnc1	0.137
O=C(Nc1ccccc1)c1nc2c(s1)CCC2	0.000

C6H9NS (±0.016 eV)

isomer	enthalpy above the lowest of these (eV)
C=C/C=C/C=N/SC	1.839
CCc1nc(C)cs1	0.000

C12H16BrN5O3S (±0.014 eV)

isomer	enthalpy above the lowest of these (eV)
C[C@@H]1CC[C@@](C#Cc2ncns2)(OC[N+](=O)[O-])[C@@H](NN)[C@H]1Br	0.208
C[C@@H]1CC[C@](C#Cc2ncns2)(OC[N+](=O)[O-])[C@@H](NN)[C@H]1Br	0.163
C[C@@H]1CC[C@](C#Cc2ncns2)(OC[N+](=O)[O-])[C@@H](NN)[C@@H]1Br	0.096
C[C@@H]1CC[C@@](C#Cc2ncns2)(OC[N+](=O)[O-])[C@H](NN)[C@@H]1Br	0.000

C10H15NO2 (±0.01 eV)

isomer	enthalpy above the lowest of these (eV)
CC(=O)C[C@@H]1C=CCC[C@@H]1C(N)=O	0.025
CC(=O)C[C@@H]1C=CCC[C@H]1C(N)=O	0.000

C12H16BN5O3 (±0.013 eV)

isomer	enthalpy above the lowest of these (eV)
N[C@@H](/C=N/O)[C@H]1C[C@@H](B(O)O)C[C@H]1C#Cc1cncnn1	0.102
N[C@@H](/C=N/O)[C@H]1C[C@@H](B(O)O)C[C@@H]1C#Cc1cncnn1	0.046
N[C@@H](/C=N/O)[C@@H]1C[C@H](B(O)O)C[C@H]1C#Cc1cncnn1	0.042
N[C@@H](/C=N/O)[C@H]1C[C@H](B(O)O)C[C@@H]1C#Cc1cncnn1	0.000

C13H22N2Si (±0.03 eV)

isomer	enthalpy above the lowest of these (eV)
CN(/C=C/c1ccc(N)cc1)C[Si](C)(C)C	0.197
CN(/C=C/[Si](C)(C)C)Cc1ccc(N)cc1	0.000